Heats of reaction (calculated, isolated molecules, 298.15 K, machine-learned potential, ±2 kJ/mol)

reaction,type,heat of reaction (kJ/mol)
CCC(Br)B(O)O + chloromethane (CCl) -> OB(O)C(Br)CCCl + methane (C),reverse of the exchange of groups with methane,-21
OCCC(Br)B(O)O + hydrogen chloride (Cl) -> OB(O)C(Br)CCCl + water (O),reverse of the exchange of chlorine for hydroxyl,-26